# Reaction enthalpies from bond strengths (computed, isolated molecules, 298.15 K, bond dissociation enthalpies in kJ/mol, machine-learned potential, ±2 kJ/mol)

CC(CO)CCC#N + ClCl -> Cl + N#CCCC(CO)CCl: ΔH -119 kJ/mol
  broken: H-C in CC(CO)CCC#N 425, Cl-Cl in ClCl 242
  formed: H-Cl in Cl 431, C-Cl in N#CCCC(CO)CCl 355

C=C(C)CC(=O)CN(C)C + C -> CC + C=CCC(=O)CN(C)C: ΔH 27 kJ/mol
  broken: C-C in C=C(C)CC(=O)CN(C)C 419, C-H in C 438
  formed: C-C in CC 377, C-H in C=CCC(=O)CN(C)C 453